Reaction enthalpies from bond strengths, calculated (isolated molecules, 298.15 K, bond dissociation enthalpies in kJ/mol, machine-learned potential, ±2 kJ/mol)

ON=CC1CCCCCC1 + C (methane) → CC1CCCCCC1C=NO + [H][H] (hydrogen): ΔH 45 kJ/mol
  broken: C-H in ON=CC1CCCCCC1 401, C-H in C (methane) 438
  formed: C-C in CC1CCCCCC1C=NO 359, H-H in [H][H] (hydrogen) 435

ON=CC1CCCCS1 + OO (hydrogen peroxide) → O (water) + ON=C(O)C1CCCCS1: ΔH -314 kJ/mol
  broken: H-C in ON=CC1CCCCS1 438, O-O in OO (hydrogen peroxide) 210
  formed: H-O in O (water) 496, C-O in ON=C(O)C1CCCCS1 466

ON=CC1CCCN1 + OO (hydrogen peroxide) → OC1CCCN1 + OC=NO: ΔH -274 kJ/mol
  broken: C-C in ON=CC1CCCN1 374, O-O in OO (hydrogen peroxide) 210
  formed: C-O in OC1CCCN1 392, C-O in OC=NO 466

ON=CC1CCCO1 + BrBr (bromine) → Br (hydrogen bromide) + ON=CC1CC(Br)CO1: ΔH -50 kJ/mol
  broken: H-C in ON=CC1CCCO1 411, Br-Br in BrBr (bromine) 192
  formed: H-Br in Br (hydrogen bromide) 365, C-Br in ON=CC1CC(Br)CO1 288